Geometry (computed, isolated molecules, Å, at the energy minimum)

26
C9H13NO3
H 0.743 2.042 3.153
H 2.023 1.930 1.902
H -1.817 0.223 -0.480
H -0.197 -4.128 -0.170
H 0.403 -0.358 -2.465
H -1.907 0.327 -2.246
H -0.391 2.271 -2.241
O -0.348 -1.113 1.130
H 1.069 0.512 2.310
O 2.121 0.037 -0.295
H 0.134 -2.467 -1.651
C 0.011 -0.355 -1.445
C 1.028 0.437 -0.602
H -1.082 -3.673 1.301
O -1.120 2.275 1.447
C -0.000 1.918 1.167
H 0.677 -3.644 1.296
H 1.215 2.557 -0.447
C -1.265 0.482 -1.382
N -0.095 -1.727 -1.015
C 1.033 1.596 2.206
H -1.496 2.605 -0.898
C 0.436 1.806 -0.304
C -0.208 -3.463 0.690
C -0.225 -2.008 0.307
C -0.741 1.918 -1.269
SMILES: CC(=O)N[C@H]1CC[C@@H](C(C)=O)C1=O

30
C10H17NO2
H 0.265 0.919 1.282
H -2.218 -0.173 -0.074
C -2.213 -1.202 2.392
H -3.262 -2.835 3.246
C 0.182 0.415 -1.537
C 1.694 0.338 -1.794
H 3.573 0.312 -0.734
C -1.221 -0.323 0.360
H -1.339 1.662 1.255
H -0.824 -2.178 1.223
H 1.587 1.338 -3.719
H -2.198 -1.991 4.361
H 2.243 -0.379 0.188
H 1.948 2.415 -2.368
H 0.434 2.412 -0.649
N -1.278 -1.297 1.410
H -0.316 0.385 -2.509
H 1.873 -0.639 -2.250
O 0.050 -1.939 -0.904
C -0.300 -0.793 -0.749
H -1.511 -3.111 3.167
C 2.512 0.415 -0.510
C -0.642 1.050 0.690
H 2.375 1.374 -0.009
C -0.307 1.617 -0.701
H -1.205 2.044 -1.147
C -2.284 -2.368 3.346
H 3.194 1.338 -2.988
C 2.128 1.419 -2.776
O -2.938 -0.228 2.496
SMILES: CC(=O)N[C@H]1CC[C@@H](C(C)C)C1=O